## Enthalpies of isomers of C15H14O, computed (isolated molecules, 298.15 K, from a machine-learned potential, ±3 kJ/mol)

isomer,enthalpy above the lowest of these (kJ/mol)
C=Cc1ccc(-c2ccc(OC)cc2)cc1,0
Cc1ccc(-c2ccc([C@H]3CO3)cc2)cc1,15
C=CCc1ccc(Oc2ccccc2)cc1,16
c1ccc(Cc2ccc([C@H]3CO3)cc2)cc1,33